## Proton affinities, computed (isolated molecules, 298.15 K, ±0.5 kcal/mol)

### NC(=O)c1cncc(-c2ccccc2)c1

ion formed: atom | proton affinity (kcal/mol)
NC(=O)c1c[nH+]cc(-c2ccccc2)c1: N | 224.0
NC(=[OH+])c1cncc(-c2ccccc2)c1: O | 209.7

### NC(=O)c1cncc(C(=O)O)c1

NC(=O)c1c[nH+]cc(C(=O)O)c1: N | 216.6
NC(=[OH+])c1cncc(C(=O)O)c1: O | 204.9
NC(=O)c1cncc(C(O)=[OH+])c1: O | 191.1

### NC(=O)c1cncc(C(N)=O)c1

NC(=O)c1c[nH+]cc(C(N)=O)c1: N | 217.4
NC(=O)c1cncc(C(N)=[OH+])c1: O | 206.6

### NC(=O)c1cncc(C=O)c1

NC(=O)c1c[nH+]cc(C=O)c1: N | 214.2
NC(=[OH+])c1cncc(C=O)c1: O | 203.4
NC(=O)c1cncc(C=[OH+])c1: O | 192.0

### NC(=O)c1cncc(CO)c1

NC(=O)c1c[nH+]cc(CO)c1: N | 224.4
NC(=[OH+])c1cncc(CO)c1: O | 211.3
NC(=O)c1cncc(C[OH2+])c1: O | 185.5

### NC(=O)c1cncc(Cc2ccccc2)c1

NC(=O)c1c[nH+]cc(Cc2ccccc2)c1: N | 225.8
NC(=[OH+])c1cncc(Cc2ccccc2)c1: O | 212.0

### NC(=O)c1cncc(Cl)c1

NC(=O)c1c[nH+]cc(Cl)c1: N | 214.8
NC(=[OH+])c1cncc(Cl)c1: O | 203.5

### NC(=O)c1cncc(N)c1

NC(=O)c1c[nH+]cc(N)c1: N | 224.7
NC(=[OH+])c1cncc(N)c1: O | 210.9
NC(=O)c1cncc([NH3+])c1: N | 202.2